## Calculated reaction enthalpies from bond strengths (isolated molecules, 298.15 K, bond dissociation enthalpies in kcal/mol, machine-learned potential, ±0.6 kcal/mol)

c1ccc(Cc2cocn2)cc1 + OO (hydrogen peroxide) -> Oc1ccccc1 (phenol) + OCc1cocn1: ΔH -51.7 kcal/mol
  broken: C-C in c1ccc(Cc2cocn2)cc1 92.3, O-O in OO (hydrogen peroxide) 50.1
  formed: C-O in Oc1ccccc1 (phenol) 111.3, C-O in OCc1cocn1 82.8

CSC(O)CC(F)(F)F + N (ammonia) -> CSC(O)CN + FC(F)F (fluoroform): ΔH 11.1 kcal/mol
  broken: C-C in CSC(O)CC(F)(F)F 98.5, N-H in N (ammonia) 107.2
  formed: C-N in CSC(O)CN 88.0, C-H in FC(F)F (fluoroform) 106.6

C=Cc1ncc(C(=O)OC)cn1 + ClCl (chlorine) -> Cl (hydrogen chloride) + C=Cc1ncc(C(=O)OCCl)cn1: ΔH -27.6 kcal/mol
  broken: H-C in C=Cc1ncc(C(=O)OC)cn1 99.6, Cl-Cl in ClCl (chlorine) 57.8
  formed: H-Cl in Cl (hydrogen chloride) 103.0, C-Cl in C=Cc1ncc(C(=O)OCCl)cn1 82.0